**Enthalpies of homolysis (calculated, gas phase, 298.15 K, machine-learned potential, ±0.5 kcal/mol)**

Cc1ccc(C=O)nc1

bond	radicals formed	enthalpy of homolysis (kcal/mol)
C-C	methyl radical, [CH3] + O=Cc1cc[c]cn1	104.8
C-C	Cc1cc[c]nc1 + formyl radical, [CH]=O	94.6
C-H	[CH2]c1ccc(C=O)nc1 + hydrogen atom, [H]	89.0
C-H	Cc1[c]cc(C=O)nc1 + hydrogen atom, [H]	112.0
C-H	Cc1c[c]c(C=O)nc1 + hydrogen atom, [H]	114.8
C-H	Cc1ccc([C]=O)nc1 + hydrogen atom, [H]	93.3
C-H	Cc1[c]nc(C=O)cc1 + hydrogen atom, [H]	107.5

Cc1ccc(Cc2ccccc2)nc1

bond	radicals formed	enthalpy of homolysis (kcal/mol)
C-C	methyl radical, [CH3] + [c]1ccc(Cc2ccccc2)nc1	104.2
C-C	Cc1cc[c]nc1 + benzyl radical, [CH2]c1ccccc1	87.3
C-C	[CH2]c1ccc(C)cn1 + phenyl radical, [c]1ccccc1	91.7
C-H	[CH2]c1ccc(Cc2ccccc2)nc1 + hydrogen atom, [H]	89.8
C-H	Cc1[c]cc(Cc2ccccc2)nc1 + hydrogen atom, [H]	111.6
C-H	Cc1c[c]c(Cc2ccccc2)nc1 + hydrogen atom, [H]	112.6
C-H	Cc1ccc([CH]c2ccccc2)nc1 + hydrogen atom, [H]	83.9
C-H	Cc1ccc(Cc2[c]cccc2)nc1 + hydrogen atom, [H]	112.4
C-H	Cc1ccc(Cc2c[c]ccc2)nc1 + hydrogen atom, [H]	112.4
C-H	Cc1ccc(Cc2cc[c]cc2)nc1 + hydrogen atom, [H]	112.8
C-H	Cc1[c]nc(Cc2ccccc2)cc1 + hydrogen atom, [H]	106.8